# Computed geometry (gas phase, Å, at the energy minimum)

20
C7H7F2NO2S
C 0.0592 0.6454 2.2430
S -0.0419 -1.8373 0.3173
O -1.3132 -2.0941 0.9294
C -0.0095 2.1996 0.2956
H 0.0702 -3.7796 -0.8665
H -0.0613 3.4409 -1.4624
H -0.0696 -0.3890 2.5433
C -0.0005 0.8887 0.7592
C 0.0626 -2.7400 -1.1886
H -0.8044 -2.5255 -1.8026
F 1.2523 1.0897 2.7156
C -0.0543 2.4354 -1.0695
O 1.1562 -2.0558 1.0752
H 0.0159 3.0149 1.0044
N -0.0848 0.0817 -1.5086
C -0.0375 -0.1226 -0.1977
H -0.1305 1.4889 -3.0032
H 0.9838 -2.4836 -1.7003
F -0.9006 1.3947 2.8484
C -0.0921 1.3478 -1.9318

Structure: CS(=O)(=O)c1ncccc1C(F)F

24
C8H11NO3S
H 1.7661 2.0129 -1.1628
C -1.3193 -3.0628 0.4290
H 1.7222 0.7674 -3.3283
H -1.3837 1.7253 1.1467
H -2.0396 -2.8257 -0.3458
H 1.6490 1.7872 1.2911
O 0.3445 -1.9168 2.0649
H 0.6460 0.5585 2.0483
H -1.0069 3.7633 0.2125
C 1.2991 1.0409 -1.2350
C 1.2715 0.3524 -2.4391
C -0.4323 2.2393 1.2869
C 0.1180 -0.7644 -0.2778
H -0.4264 2.7019 2.2765
H -1.7988 -3.5465 1.2779
C 0.6510 -0.8875 -2.4848
O -1.7689 -0.7476 1.5289
H -0.5082 -3.6674 0.0398
C 0.7120 0.4884 -0.0989
S -0.6704 -1.5740 1.1092
N 0.0779 -1.4463 -1.4167
H 0.6084 -1.4591 -3.4017
O -0.2205 3.2204 0.2760
C 0.7091 1.2404 1.2030

Structure: CS(=O)(=O)c1ncccc1CCO

28
C12H10N2O3S
C 1.4743 1.1307 -2.7480
C 0.9692 -2.1401 -1.3056
C -0.5611 -0.2199 2.8368
H 0.7623 -1.9275 -0.2587
H 1.1761 0.7421 2.0246
C -2.3738 -0.5973 1.2645
O -2.1225 -1.3913 4.7109
H 2.4060 3.6918 -0.7599
C 0.5249 1.0456 -0.5361
H 2.7178 2.8581 -3.0837
C -0.3180 0.4368 0.5222
C 2.0995 2.3146 -2.3849
C 0.1894 0.3526 1.8214
C 0.6882 0.4798 -1.8082
O 0.4399 -1.2837 -3.7377
H 1.5835 0.6882 -3.7291
H -3.3735 -0.9582 1.0822
H -2.0232 0.0635 -0.7367
S -0.0428 -1.0818 -2.3531
O -3.7496 -1.7012 3.3140
C 1.9216 2.7823 -1.0898
C -1.8303 -0.6909 2.5349
C -1.6067 -0.0298 0.2554
H -0.1842 -0.3060 3.8435
H 2.0129 -1.9583 -1.5514
N -2.6294 -1.3076 3.6022
H 0.6903 -3.1627 -1.5475
N 1.1593 2.1701 -0.1824

Structure: C[S@](=O)c1cccnc1-c1ccc([N+](=O)[O-])cc1

26
C12H10ClNOS
C 0.7691 0.2510 -3.1103
C -2.3449 0.7870 2.0560
Cl -2.9588 2.9053 3.6125
C -0.4308 2.1954 0.6153
N 1.4064 -1.5750 -1.7061
H 3.0772 -2.2056 0.5352
H 2.2962 -3.4618 1.5402
H 0.7966 0.7129 -4.0862
H -3.0931 0.2499 2.6194
C 1.4045 -0.9649 -2.8906
C 0.7594 -0.9948 -0.7009
H 1.9354 -1.4682 -3.6875
C -2.0829 2.1188 2.3445
O -0.4079 -2.7894 0.8769
S 0.7505 -1.8566 0.8998
H 0.3225 2.7426 0.0642
C -0.6718 0.8533 0.3101
H -0.4263 1.7823 -2.1903
H -1.8414 -0.8819 0.8149
C 2.2103 -2.8541 0.6426
C -1.1287 2.8329 1.6317
H -0.9353 3.8670 1.8751
C 0.0959 0.8447 -2.0557
H 2.0719 -3.4672 -0.2420
C -1.6392 0.1569 1.0382
C 0.0652 0.2195 -0.8068

Structure: C[S@](=O)c1ncccc1-c1ccc(Cl)cc1